Acidities, computed (gas phase, 298.15 K, machine-learned potential, ±1.8 kJ/mol):

N#Cc1ccc(C=NO)cc1:

{"ion_formed": "N#Cc1ccc(C=N[O-])cc1", "atom": "O", "deprotonation_enthalpy_kj_per_mol": 1426}

NCC=NO:

{"ion_formed": "NCC=N[O-]", "atom": "O", "deprotonation_enthalpy_kj_per_mol": 1502}
{"ion_formed": "[NH-]CC=NO", "atom": "N", "deprotonation_enthalpy_kj_per_mol": 1623}

O=C(O)CC=NO:

{"ion_formed": "O=C([O-])CC=NO", "atom": "O", "deprotonation_enthalpy_kj_per_mol": 1419}
{"ion_formed": "O=C(O)[CH-]C=NO", "atom": "C", "deprotonation_enthalpy_kj_per_mol": 1445}